# Vibrations (calculated, gas phase, harmonic)

## FC(F)(F)c1cnc(OCc2cnncn2)cn1, C9H6F3N5O

Harmonic vibrations (cm^-1): 22, 25, 33, 60, 83, 136, 171, 192, 247, 266, 292, 361, 368, 412, 418, 444, 464, 536, 544, 583, 614, 628, 649, 665, 695, 768, 787, 806, 852, 868, 913, 932, 962, 989, 1009, 1033, 1044, 1068, 1077, 1124, 1135, 1202, 1208, 1229, 1251, 1282, 1311, 1320, 1326, 1346, 1368, 1398, 1414, 1474, 1478, 1524, 1573, 1598, 1606, 1641, 3084, 3142, 3198, 3208, 3210, 3222
Zero-point energy: 4.332 eV
Entropy at 298.15 K (vibrations below 60 cm^-1 counted as 60): 508.3 J/(mol K)
Rotational constants (GHz): 0.955, 0.195, 0.180

## FC(F)(F)c1cncc(/C=N\[C@@H]2CCN[C@@H]3CCCCC[C@@H]23)c1, C17H22F3N3

Harmonic vibrations (cm^-1): 7, 10, 28, 43, 77, 91, 104, 123, 137, 171, 176, 214, 256, 262, 283, 316, 326, 340, 345, 348, 383, 391, 411, 441, 460, 477, 494, 500, 532, 542, 585, 592, 599, 638, 658, 721, 733, 751, 771, 790, 800, 858, 863, 880, 905, 908, 914, 938, 952, 964, 968, 990, 997, 1008, 1031, 1036, 1043, 1045, 1078, 1108, 1116, 1122, 1138, 1152, 1157, 1168, 1178, 1183, 1194, 1211, 1216, 1222, 1238, 1250, 1268, 1274, 1290, 1292, 1313, 1330, 1336, 1351, 1357, 1370, 1371, 1377, 1385, 1389, 1392, 1394, 1396, 1402, 1406, 1412, 1471, 1480, 1485, 1487, 1491, 1495, 1496, 1503, 1508, 1514, 1622, 1651, 1690, 2982, 2986, 2990, 3008, 3022, 3023, 3024, 3025, 3029, 3033, 3062, 3069, 3070, 3073, 3077, 3084, 3089, 3090, 3177, 3186, 3202, 3486
Zero-point energy: 10.275 eV
Entropy at 298.15 K (vibrations below 60 cm^-1 counted as 60): 609.3 J/(mol K)
Rotational constants (GHz): 0.427, 0.129, 0.113

## FC(F)(F)c1cncc(Cc2ccncn2)n1, C10H7F3N4

Harmonic vibrations (cm^-1): 12, 20, 28, 55, 123, 146, 169, 232, 275, 324, 342, 363, 372, 428, 464, 495, 514, 577, 594, 614, 663, 686, 704, 754, 779, 809, 843, 877, 911, 932, 959, 980, 984, 1009, 1022, 1035, 1098, 1125, 1150, 1185, 1197, 1202, 1207, 1228, 1240, 1261, 1295, 1337, 1349, 1375, 1421, 1459, 1478, 1486, 1506, 1594, 1606, 1626, 1631, 3079, 3142, 3181, 3189, 3193, 3213, 3218
Zero-point energy: 4.548 eV
Entropy at 298.15 K (vibrations below 60 cm^-1 counted as 60): 490.7 J/(mol K)
Rotational constants (GHz): 0.917, 0.258, 0.230

## FC(F)(F)c1cncnc1/C=N\c1ccc2c(n1)CCCC2, C15H13F3N4

Harmonic vibrations (cm^-1): 18, 31, 32, 38, 78, 99, 113, 127, 152, 204, 230, 257, 295, 316, 326, 336, 376, 395, 423, 442, 453, 464, 489, 507, 536, 571, 589, 613, 623, 636, 693, 698, 732, 744, 763, 781, 831, 836, 853, 883, 899, 921, 934, 951, 962, 964, 987, 1013, 1019, 1056, 1089, 1107, 1128, 1159, 1168, 1179, 1189, 1193, 1198, 1213, 1235, 1239, 1265, 1277, 1288, 1298, 1301, 1346, 1368, 1374, 1382, 1391, 1405, 1444, 1450, 1474, 1480, 1485, 1497, 1498, 1507, 1594, 1618, 1629, 1635, 1692, 3018, 3018, 3026, 3033, 3071, 3088, 3088, 3094, 3139, 3172, 3196, 3202, 3218
Zero-point energy: 7.219 eV
Entropy at 298.15 K (vibrations below 60 cm^-1 counted as 60): 569.3 J/(mol K)
Rotational constants (GHz): 0.501, 0.188, 0.174